## Vibrations (calculated, gas phase, harmonic)

### N#C[C@H]1CC(=O)NC1=O, C5H4N2O2

Harmonic vibrations (cm^-1): 44, 130, 139, 223, 374, 441, 475, 524, 562, 630, 641, 666, 718, 825, 889, 962, 1032, 1082, 1187, 1201, 1252, 1297, 1338, 1364, 1380, 1475, 1819, 1862, 2304, 3080, 3095, 3154, 3621
Zero-point energy: 2.466 eV
Entropy at 298.15 K (vibrations below 60 cm^-1 counted as 60): 365.4 J/(mol K)
Rotational constants (GHz): 2.941, 1.336, 0.978

### CC(C)[C@H]1C(=O)NC(=O)[C@H]1[N+](=O)[O-], C7H10N2O4

Harmonic vibrations (cm^-1): 44, 55, 90, 131, 146, 180, 190, 227, 249, 306, 327, 351, 384, 438, 466, 568, 581, 615, 636, 660, 705, 796, 804, 852, 898, 931, 944, 954, 979, 1009, 1064, 1150, 1165, 1200, 1211, 1253, 1280, 1298, 1315, 1351, 1361, 1379, 1393, 1400, 1412, 1432, 1496, 1503, 1516, 1526, 1622, 1816, 1858, 3014, 3032, 3034, 3066, 3105, 3112, 3130, 3160, 3176, 3623
Zero-point energy: 4.895 eV
Entropy at 298.15 K (vibrations below 60 cm^-1 counted as 60): 458.7 J/(mol K)
Rotational constants (GHz): 1.051, 0.811, 0.555

### CC(C)[C@H]1C(=O)NC(=O)[C@@H]1[N+](=O)[O-], C7H10N2O4

Harmonic vibrations (cm^-1): 24, 50, 76, 127, 136, 151, 189, 230, 258, 264, 305, 361, 398, 459, 501, 552, 586, 617, 642, 662, 720, 735, 801, 860, 911, 938, 945, 976, 986, 1017, 1054, 1127, 1182, 1198, 1218, 1245, 1266, 1311, 1336, 1359, 1363, 1378, 1386, 1404, 1415, 1433, 1493, 1507, 1516, 1519, 1624, 1815, 1859, 3030, 3034, 3058, 3064, 3102, 3108, 3120, 3123, 3140, 3619
Zero-point energy: 4.890 eV
Entropy at 298.15 K (vibrations below 60 cm^-1 counted as 60): 462.9 J/(mol K)
Rotational constants (GHz): 0.980, 0.799, 0.548

### COc1[nH]ccc1N(C(C)=O)C(C)(C)C, C11H18N2O2

Harmonic vibrations (cm^-1): 42, 71, 77, 99, 114, 124, 178, 188, 191, 218, 236, 245, 262, 294, 306, 327, 368, 378, 403, 413, 430, 465, 483, 510, 540, 618, 634, 644, 681, 697, 736, 816, 850, 898, 938, 943, 948, 958, 964, 1046, 1058, 1061, 1068, 1075, 1098, 1110, 1183, 1185, 1233, 1243, 1263, 1275, 1296, 1336, 1378, 1394, 1400, 1410, 1425, 1428, 1472, 1477, 1478, 1490, 1490, 1497, 1501, 1503, 1512, 1515, 1532, 1538, 1540, 1654, 1721, 3035, 3041, 3044, 3047, 3050, 3104, 3108, 3120, 3122, 3126, 3135, 3151, 3160, 3166, 3168, 3249, 3282, 3689
Zero-point energy: 7.685 eV
Entropy at 298.15 K (vibrations below 60 cm^-1 counted as 60): 526.4 J/(mol K)
Rotational constants (GHz): 0.835, 0.518, 0.483

### N=C(CCCO)OCc1ccc([N+](=O)[O-])cc1, C11H14N2O4

Harmonic vibrations (cm^-1): 16, 31, 43, 57, 77, 97, 116, 172, 177, 204, 241, 287, 309, 336, 379, 405, 417, 443, 496, 502, 525, 529, 612, 640, 654, 710, 722, 767, 787, 820, 842, 851, 854, 872, 878, 891, 973, 984, 990, 998, 1019, 1037, 1064, 1095, 1099, 1114, 1124, 1133, 1191, 1198, 1206, 1241, 1287, 1297, 1332, 1338, 1351, 1378, 1385, 1389, 1411, 1425, 1435, 1451, 1483, 1497, 1503, 1518, 1536, 1588, 1652, 1657, 1711, 3016, 3040, 3070, 3090, 3093, 3107, 3124, 3152, 3188, 3209, 3237, 3238, 3520, 3802
Zero-point energy: 6.803 eV
Entropy at 298.15 K (vibrations below 60 cm^-1 counted as 60): 534.1 J/(mol K)
Rotational constants (GHz): 0.833, 0.262, 0.241

### CCCN(C)c1nonc1Br, C6H10BrN3O

Harmonic vibrations (cm^-1): 20, 53, 72, 135, 174, 196, 220, 237, 257, 287, 336, 358, 397, 505, 552, 602, 658, 729, 750, 884, 896, 905, 950, 978, 1031, 1059, 1102, 1131, 1140, 1157, 1228, 1274, 1309, 1333, 1352, 1410, 1420, 1424, 1459, 1489, 1496, 1503, 1507, 1509, 1517, 1522, 1606, 3020, 3035, 3038, 3064, 3075, 3108, 3110, 3124, 3126, 3152
Zero-point energy: 4.524 eV
Entropy at 298.15 K (vibrations below 60 cm^-1 counted as 60): 452.3 J/(mol K)
Rotational constants (GHz): 0.865, 0.694, 0.448